Computed reaction energies (gas phase, 298.15 K, ±2 kJ/mol):

reaction: type; heat of reaction (kJ/mol); ΔG (kJ/mol); log10 K
- C=Cc1cn[nH]c1 + C (methane) = C=C (ethylene) + Cc1cn[nH]c1: exchange of groups with methane; 31.2; 25.5; -4.5
- C=Cc1cnn[nH]1 + BrBr (bromine) = BrCC(Br)c1cnn[nH]1: addition of bromine to the C=C bond; -100.7; -53.7; 9.4
- C=Cc1cnnc(O)n1 + O (water) = OCCc1cnnc(O)n1: addition of water to the C=C bond; -36.5; 11.4; -2.0